# Enthalpies of homolysis, computed (isolated molecules, 298.15 K, some bonds left out, ±0.03 eV)

## O=C(O)C1CSCCC1(F)Br

| bond | radicals formed | enthalpy of homolysis (eV) |
| --- | --- | --- |
| C-Br | O=C(O)C1CSCC[C]1F + bromine atom ([Br]) | 2.989 |
| C-H | O=C(O)C1[CH]SCCC1(F)Br + hydrogen atom ([H]) | 4.037 |
| C-H | O=C(O)C1CS[CH]CC1(F)Br + hydrogen atom ([H]) | 4.095 |
| C-H | O=C(O)[C]1CSCCC1(F)Br + hydrogen atom ([H]) | 4.119 |
| C-H | O=C(O)C1CSC[CH]C1(F)Br + hydrogen atom ([H]) | 4.281 |
| O-H | [O]C(=O)C1CSCCC1(F)Br + hydrogen atom ([H]) | 4.576 |
| C-O | O=[C]C1CSCCC1(F)Br + hydroxyl radical ([OH]) | 4.691 |
| C-F | O=C(O)C1CSCC[C]1Br + fluorine atom ([F]) | 4.830 |

## CN(C)c1cccc(NC(=O)CS(C)(=O)=O)c1

| bond | radicals formed | enthalpy of homolysis (eV) |
| --- | --- | --- |
| C-S | [CH2]C(=O)Nc1cccc(N(C)C)c1 + C[S](=O)=O | 2.990 |
| C-N | methyl radical ([CH3]) + C[N]c1cccc(NC(=O)CS(C)(=O)=O)c1 | 3.084 |
| C-S | CN(C)c1cccc(NC(=O)C[S](=O)=O)c1 + methyl radical ([CH3]) | 3.230 |
| C-N | CN(C)c1cccc([NH])c1 + CS(=O)(=O)C[C]=O | 3.880 |
| C-H | [CH2]N(C)c1cccc(NC(=O)CS(C)(=O)=O)c1 + hydrogen atom ([H]) | 3.923 |
| C-C | CN(C)c1cccc(N[C]=O)c1 + [CH2]S(C)(=O)=O | 3.947 |
| C-N | C[N]C + CS(=O)(=O)CC(=O)Nc1c[c]ccc1 | 4.139 |
| N-H | CN(C)c1cccc([N]C(=O)CS(C)(=O)=O)c1 + hydrogen atom ([H]) | 4.181 |
| C-H | CN(C)c1cccc(NC(=O)[CH]S(C)(=O)=O)c1 + hydrogen atom ([H]) | 4.304 |
| C-H | [CH2]S(=O)(=O)CC(=O)Nc1cccc(N(C)C)c1 + hydrogen atom ([H]) | 4.553 |
| C-H | CN(C)c1[c]c(NC(=O)CS(C)(=O)=O)ccc1 + hydrogen atom ([H]) | 4.833 |
| C-H | CN(C)c1[c]ccc(NC(=O)CS(C)(=O)=O)c1 + hydrogen atom ([H]) | 4.860 |
| C-H | CN(C)c1c[c]cc(NC(=O)CS(C)(=O)=O)c1 + hydrogen atom ([H]) | 4.882 |
| C-N | CN(C)c1c[c]ccc1 + CS(=O)(=O)CC([NH])=O | 4.937 |
| C-H | CN(C)c1cc[c]c(NC(=O)CS(C)(=O)=O)c1 + hydrogen atom ([H]) | 4.982 |